# Vibrations (calculated, gas phase, harmonic)

## Cc1nncn1C(F)(F)/N=C/[C@H]1CCCNC[C@@H](C=O)C1, C13H19F2N5O

Frequencies (harmonic, cm-1): 11, 25, 34, 46, 62, 72, 108, 134, 146, 150, 159, 168, 195, 228, 250, 259, 286, 307, 318, 331, 370, 385, 402, 419, 464, 471, 491, 538, 544, 601, 626, 651, 673, 692, 704, 746, 775, 802, 825, 838, 870, 889, 904, 934, 939, 960, 995, 1011, 1018, 1025, 1047, 1054, 1060, 1076, 1086, 1108, 1128, 1134, 1154, 1180, 1193, 1208, 1209, 1226, 1238, 1274, 1277, 1282, 1297, 1301, 1326, 1347, 1369, 1372, 1383, 1390, 1400, 1401, 1407, 1412, 1419, 1431, 1433, 1473, 1476, 1490, 1490, 1499, 1499, 1512, 1518, 1536, 1583, 1726, 1776, 2919, 2956, 3006, 3021, 3022, 3039, 3048, 3051, 3060, 3062, 3070, 3073, 3083, 3090, 3102, 3134, 3167, 3289, 3576
Zero-point energy: 205.6 kcal/mol
Entropy at 298.15 K (vibrations below 60 cm^-1 counted as 60): 613.2 J/(mol K)
Rotational constants (GHz): 0.512, 0.153, 0.132

## Cc1nncnc1/C(=N/[C@H]1CCSC1)[N+](=O)[O-], C9H11N5O2S

Frequencies (harmonic, cm-1): 20, 30, 45, 65, 80, 105, 140, 146, 177, 209, 220, 260, 285, 290, 389, 408, 433, 440, 489, 507, 571, 606, 646, 680, 701, 707, 740, 754, 816, 839, 858, 883, 904, 916, 968, 977, 984, 1000, 1033, 1052, 1061, 1065, 1071, 1130, 1162, 1177, 1226, 1235, 1249, 1306, 1310, 1315, 1350, 1360, 1399, 1409, 1422, 1452, 1474, 1480, 1485, 1492, 1501, 1559, 1583, 1610, 1737, 3042, 3054, 3060, 3076, 3079, 3112, 3124, 3136, 3138, 3159, 3218
Zero-point energy: 131.8 kcal/mol
Entropy at 298.15 K (vibrations below 60 cm^-1 counted as 60): 531.7 J/(mol K)
Rotational constants (GHz): 0.720, 0.293, 0.234

## Cc1nncnc1C(C)C, C7H11N3

Frequencies (harmonic, cm-1): 9, 96, 174, 191, 204, 230, 265, 281, 331, 379, 426, 485, 558, 606, 631, 730, 821, 874, 925, 937, 969, 981, 1011, 1052, 1061, 1090, 1136, 1160, 1195, 1222, 1301, 1346, 1358, 1387, 1400, 1418, 1419, 1455, 1488, 1493, 1496, 1499, 1508, 1522, 1575, 1590, 3035, 3044, 3045, 3071, 3110, 3113, 3119, 3123, 3137, 3155, 3203
Zero-point energy: 110.7 kcal/mol
Entropy at 298.15 K (vibrations below 60 cm^-1 counted as 60): 405.3 J/(mol K)
Rotational constants (GHz): 2.102, 1.138, 0.868

## Cc1nncnc1F, C4H4FN3

Frequencies (harmonic, cm-1): 120, 147, 272, 293, 415, 488, 544, 600, 622, 758, 795, 921, 971, 1013, 1059, 1066, 1203, 1237, 1313, 1393, 1423, 1462, 1485, 1490, 1570, 1638, 3054, 3123, 3165, 3221
Zero-point energy: 52.7 kcal/mol
Entropy at 298.15 K (vibrations below 60 cm^-1 counted as 60): 338.1 J/(mol K)
Rotational constants (GHz): 3.375, 2.419, 1.421

## Cc1nncnc1N(C)CN, C6H11N5

Frequencies (harmonic, cm-1): 48, 68, 93, 137, 191, 258, 269, 280, 327, 350, 409, 434, 454, 531, 592, 607, 631, 704, 805, 815, 890, 902, 974, 985, 1015, 1055, 1079, 1120, 1138, 1146, 1162, 1230, 1261, 1273, 1367, 1394, 1409, 1412, 1421, 1451, 1479, 1484, 1498, 1509, 1513, 1535, 1567, 1586, 1657, 3012, 3045, 3077, 3097, 3115, 3150, 3152, 3198, 3206, 3527, 3621
Zero-point energy: 115.4 kcal/mol
Entropy at 298.15 K (vibrations below 60 cm^-1 counted as 60): 426.9 J/(mol K)
Rotational constants (GHz): 1.791, 0.957, 0.662